Enthalpies of isomers, computed (isolated molecules, 298.15 K, ±1.2 kJ/mol)

C16H23NO3S2

{"isomer": "C#C[C@]12CS[C@H]3CC[C@H](C(=O)O)CCN[C@H]3[C@@H]1OCC[C@@H]2S", "relative_enthalpy_kj_per_mol": 0}
{"isomer": "C#C[C@]12CS[C@H]3CC[C@H](C(=O)O)CCN[C@H]3[C@@H]1OCC[C@H]2S", "relative_enthalpy_kj_per_mol": 7}
{"isomer": "C#C[C@]12CS[C@H]3CC[C@@H](C(=O)O)CCN[C@@H]3[C@H]1OCC[C@H]2S", "relative_enthalpy_kj_per_mol": 10}
{"isomer": "C#C[C@]12CS[C@H]3CC[C@H](C(=O)O)CCN[C@H]3[C@H]1OCC[C@H]2S", "relative_enthalpy_kj_per_mol": 18}

C11H18N4

{"isomer": "CC(C)(C)[C@H]1c2nncnc2C[C@@H]1CN", "relative_enthalpy_kj_per_mol": 0}
{"isomer": "CC(C)(C)[C@H]1c2nncnc2C[C@H]1CN", "relative_enthalpy_kj_per_mol": 18}

C15H17N5O3

{"isomer": "Nc1c(/C(=N/C2CCC2)NC(=O)O)nnc2ccc(CO)cc12", "relative_enthalpy_kj_per_mol": 0}
{"isomer": "Nc1c(/C(=N\\C2CCC2)NC(=O)O)nnc2ccc(CO)cc12", "relative_enthalpy_kj_per_mol": 15}

C12H22S

{"isomer": "C1CC[C@H]2CCCSCC[C@@H]2CC1", "relative_enthalpy_kj_per_mol": 0}
{"isomer": "C1CC[C@H]2CCCSCC[C@H]2CC1", "relative_enthalpy_kj_per_mol": 13}